Computed vibrations (gas phase, harmonic)

C[S@](=O)[C@H]1C[C@H]2CCC[C@@H]1C2, C9H16OS

Vibrational wavenumbers, cm⁻¹: 58, 133, 153, 198, 217, 252, 284, 317, 343, 377, 418, 440, 496, 522, 655, 701, 717, 762, 808, 822, 875, 896, 905, 909, 951, 961, 972, 988, 1021, 1027, 1038, 1089, 1094, 1107, 1124, 1143, 1163, 1189, 1222, 1264, 1273, 1293, 1297, 1304, 1329, 1333, 1354, 1360, 1368, 1378, 1392, 1408, 1456, 1475, 1488, 1493, 1498, 1507, 1525, 3022, 3023, 3032, 3033, 3045, 3051, 3056, 3067, 3068, 3072, 3075, 3090, 3103, 3114, 3151, 3158
Zero-point energy: 630 kJ/mol
Entropy at 298.15 K (vibrations below 60 cm^-1 counted as 60): 414.8 J/(mol K)
Rotational constants (GHz): 1.727, 0.779, 0.716

O=C(O)CC[C@H](O)c1ccc(C(F)(F)F)cc1, C11H11F3O3

Vibrational wavenumbers, cm⁻¹: 4, 24, 33, 39, 56, 98, 134, 143, 219, 237, 256, 275, 304, 327, 402, 404, 412, 438, 496, 508, 526, 539, 585, 613, 628, 643, 654, 677, 755, 771, 803, 836, 861, 868, 898, 964, 982, 999, 1017, 1037, 1089, 1092, 1103, 1129, 1158, 1176, 1200, 1205, 1211, 1228, 1248, 1314, 1319, 1329, 1338, 1352, 1359, 1400, 1424, 1429, 1453, 1466, 1473, 1558, 1631, 1669, 1810, 3042, 3057, 3066, 3108, 3118, 3178, 3196, 3210, 3214, 3770, 3840
Zero-point energy: 553 kJ/mol
Entropy at 298.15 K (vibrations below 60 cm^-1 counted as 60): 536.3 J/(mol K)
Rotational constants (GHz): 1.380, 0.163, 0.155

1-propargylnaphthalene (C#CCc1cccc2ccccc12), C13H10

Vibrational wavenumbers, cm⁻¹: 51, 123, 136, 172, 235, 236, 330, 392, 411, 430, 472, 507, 534, 535, 630, 631, 643, 657, 741, 744, 783, 805, 807, 863, 866, 918, 963, 966, 979, 992, 998, 1039, 1055, 1094, 1161, 1178, 1186, 1229, 1248, 1265, 1286, 1326, 1387, 1414, 1432, 1472, 1478, 1500, 1554, 1630, 1644, 1674, 2180, 3030, 3064, 3175, 3178, 3186, 3193, 3200, 3205, 3209, 3463
Zero-point energy: 484 kJ/mol
Entropy at 298.15 K (vibrations below 60 cm^-1 counted as 60): 416.7 J/(mol K)
Rotational constants (GHz): 1.648, 0.582, 0.431

N#CC[C@H](Nc1cccs1)C(=O)O, C8H8N2O2S

Vibrational wavenumbers, cm⁻¹: 32, 54, 67, 96, 116, 138, 209, 263, 272, 366, 393, 428, 462, 507, 551, 566, 602, 649, 672, 706, 727, 752, 773, 816, 847, 862, 871, 920, 936, 988, 1052, 1068, 1096, 1118, 1197, 1206, 1238, 1267, 1282, 1342, 1369, 1402, 1403, 1469, 1486, 1505, 1590, 1847, 2297, 3057, 3080, 3139, 3217, 3230, 3258, 3561, 3624
Zero-point energy: 407 kJ/mol
Entropy at 298.15 K (vibrations below 60 cm^-1 counted as 60): 462.1 J/(mol K)
Rotational constants (GHz): 0.922, 0.635, 0.437

CC(C)c1cc[nH]n1, C6H10N2

Vibrational wavenumbers, cm⁻¹: 25, 145, 204, 233, 271, 319, 409, 486, 496, 641, 662, 735, 771, 865, 902, 933, 946, 975, 984, 1055, 1072, 1120, 1142, 1183, 1209, 1303, 1337, 1353, 1402, 1420, 1420, 1484, 1493, 1497, 1497, 1509, 1522, 1580, 3031, 3033, 3060, 3103, 3110, 3119, 3122, 3258, 3276, 3696
Zero-point energy: 409 kJ/mol
Entropy at 298.15 K (vibrations below 60 cm^-1 counted as 60): 363.9 J/(mol K)
Rotational constants (GHz): 4.401, 1.376, 1.350